Effects of one substituent, calculated (gas phase, 298.15 K, from a machine-learned potential, ±0.6 kcal/mol)

Bond dissociation enthalpy

substituent: molecule; product; bond dissociation enthalpy (kcal/mol)
bromo: CCCNC(=O)OCBr; CCCN[C]=O + [O]CBr; 95.1
chloro: CCCNC(=O)OCCl; CCCN[C]=O + [O]CCl; 95.2
methoxy: CCCNC(=O)OCOC; CCCN[C]=O + COC[O]; 96.7
methylthio: CCCNC(=O)OCSC; CCCN[C]=O + CSC[O]; 96.9
aminomethyl: CCCNC(=O)OCCN; CCCN[C]=O + NCC[O]; 98.9
ethyl: CCCNC(=O)OCCC; CCCN[C]=O + CCC[O]; 99.2
acetyl: CCCNC(=O)OCC(C)=O; CCCN[C]=O + CC(=O)C[O]; 99.2
H: CCCNC(=O)OC; CCCN[C]=O + C[O]; 99.3
methyl: CCCNC(=O)OCC; CCCN[C]=O + CC[O]; 99.3
ethynyl: C#CCOC(=O)NCCC; C#CC[O] + CCCN[C]=O; 99.3
dimethylamino: CCCNC(=O)OCN(C)C; CCCN[C]=O + CN(C)C[O]; 99.4
hydroxy: CCCNC(=O)OCO; CCCN[C]=O + [O]CO; 99.4
vinyl: C=CCOC(=O)NCCC; C=CC[O] + CCCN[C]=O; 99.4
phenyl: CCCNC(=O)OCc1ccccc1; CCCN[C]=O + [O]Cc1ccccc1; 99.5
benzyl: CCCNC(=O)OCCc1ccccc1; CCCN[C]=O + [O]CCc1ccccc1; 99.6
trifluoromethyl: CCCNC(=O)OCC(F)(F)F; CCCN[C]=O + [O]CC(F)(F)F; 99.8
nitro: CCCNC(=O)OC[N+](=O)[O-]; CCCN[C]=O + [O]C[N+](=O)[O-]; 99.9
cyano: CCCNC(=O)OCC#N; CCCN[C]=O + N#CC[O]; 100.2
carboxy: CCCNC(=O)OCC(=O)O; CCCN[C]=O + [O]CC(=O)O; 101.1
methoxycarbonyl: CCCNC(=O)OCC(=O)OC; CCCN[C]=O + COC(=O)C[O]; 101.6

substituent: molecule; product; bond dissociation enthalpy (kcal/mol)
tert-butyl: CC(C)(C)c1ccc(-c2ccccc2)nc1; CC(C)(C)c1[c]cc(-c2ccccc2)nc1 + [H]; 110.8
carbamoyl: NC(=O)c1ccc(-c2ccccc2)nc1; NC(=O)c1[c]cc(-c2ccccc2)nc1 + [H]; 110.9
methylthio: CSc1ccc(-c2ccccc2)nc1; CSc1[c]cc(-c2ccccc2)nc1 + [H]; 111.0
isopropyl: CC(C)c1ccc(-c2ccccc2)nc1; CC(C)c1[c]cc(-c2ccccc2)nc1 + [H]; 111.3
vinyl: C=Cc1ccc(-c2ccccc2)nc1; C=Cc1[c]cc(-c2ccccc2)nc1 + [H]; 111.3
cyclopropyl: c1ccc(-c2ccc(C3CC3)cn2)cc1; [c]1cc(-c2ccccc2)ncc1C1CC1 + [H]; 111.4
methyl: Cc1ccc(-c2ccccc2)nc1; Cc1[c]cc(-c2ccccc2)nc1 + [H]; 111.6
ethyl: CCc1ccc(-c2ccccc2)nc1; CCc1[c]cc(-c2ccccc2)nc1 + [H]; 111.7
H: c1ccc(-c2ccccn2)cc1 (2-phenylpyridine); [c]1ccnc(-c2ccccc2)c1 + [H]; 111.9
methoxy: COc1ccc(-c2ccccc2)nc1; COc1[c]cc(-c2ccccc2)nc1 + [H]; 112.1
hydroxy: Oc1ccc(-c2ccccc2)nc1; Oc1[c]cc(-c2ccccc2)nc1 + [H]; 112.6
acetoxy: CC(=O)Oc1ccc(-c2ccccc2)nc1; CC(=O)Oc1[c]cc(-c2ccccc2)nc1 + [H]; 113.1
methoxycarbonyl: COC(=O)c1ccc(-c2ccccc2)nc1; COC(=O)c1[c]cc(-c2ccccc2)nc1 + [H]; 113.4
bromo: Brc1ccc(-c2ccccc2)nc1; Brc1[c]cc(-c2ccccc2)nc1 + [H]; 113.4
acetamido: CC(=O)Nc1ccc(-c2ccccc2)nc1; CC(=O)Nc1[c]cc(-c2ccccc2)nc1 + [H]; 113.4
carboxy: O=C(O)c1ccc(-c2ccccc2)nc1; O=C(O)c1[c]cc(-c2ccccc2)nc1 + [H]; 113.5
trifluoromethyl: FC(F)(F)c1ccc(-c2ccccc2)nc1; FC(F)(F)c1[c]cc(-c2ccccc2)nc1 + [H]; 113.6
methylsulfonyl: CS(=O)(=O)c1ccc(-c2ccccc2)nc1; CS(=O)(=O)c1[c]cc(-c2ccccc2)nc1 + [H]; 113.8
cyano: N#Cc1ccc(-c2ccccc2)nc1; N#Cc1[c]cc(-c2ccccc2)nc1 + [H]; 113.8
chloro: Clc1ccc(-c2ccccc2)nc1; Clc1[c]cc(-c2ccccc2)nc1 + [H]; 113.9

Deprotonation enthalpy

substituent: molecule; product; deprotonation enthalpy (kcal/mol)
cyano: CS(=O)(=O)COC(=O)C(N)C#N; CS(=O)(=O)COC(=O)C([NH-])C#N; 354.3
hydroxy: CS(=O)(=O)COC(=O)C(N)O; CS(=O)(=O)COC(=O)C([NH-])O; 359.5
formyl: CS(=O)(=O)COC(=O)C(N)C=O; CS(=O)(=O)COC(=O)C([NH-])C=O; 359.6
carbamoyl: CS(=O)(=O)COC(=O)C(N)C(N)=O; CS(=O)(=O)COC(=O)C([NH-])C(N)=O; 360.9
hydroxymethyl: CS(=O)(=O)COC(=O)C(N)CO; CS(=O)(=O)COC(=O)C([NH-])CO; 362.0
methoxy: COC(N)C(=O)OCS(C)(=O)=O; COC([NH-])C(=O)OCS(C)(=O)=O; 364.2
ethynyl: C#CC(N)C(=O)OCS(C)(=O)=O; C#CC([NH-])C(=O)OCS(C)(=O)=O; 365.2
benzyl: CS(=O)(=O)COC(=O)C(N)Cc1ccccc1; CS(=O)(=O)COC(=O)C([NH-])Cc1ccccc1; 366.1
acetyl: CC(=O)C(N)C(=O)OCS(C)(=O)=O; CC(=O)C([NH-])C(=O)OCS(C)(=O)=O; 366.4
cyclopropyl: CS(=O)(=O)COC(=O)C(N)C1CC1; CS(=O)(=O)COC(=O)C([NH-])C1CC1; 367.3
isopropyl: CC(C)C(N)C(=O)OCS(C)(=O)=O; CC(C)C([NH-])C(=O)OCS(C)(=O)=O; 367.6
tert-butyl: CC(C)(C)C(N)C(=O)OCS(C)(=O)=O; CC(C)(C)C([NH-])C(=O)OCS(C)(=O)=O; 368.2
ethyl: CCC(N)C(=O)OCS(C)(=O)=O; CCC([NH-])C(=O)OCS(C)(=O)=O; 368.5
methyl: CC(N)C(=O)OCS(C)(=O)=O; CC([NH-])C(=O)OCS(C)(=O)=O; 368.9
methoxycarbonyl: COC(=O)C(N)C(=O)OCS(C)(=O)=O; COC(=O)C([NH-])C(=O)OCS(C)(=O)=O; 370.6
dimethylamino: CN(C)C(N)C(=O)OCS(C)(=O)=O; CN(C)C([NH-])C(=O)OCS(C)(=O)=O; 370.8
H: CS(=O)(=O)COC(=O)CN; CS(=O)(=O)COC(=O)C[NH-]; 370.8
phenyl: CS(=O)(=O)COC(=O)C(N)c1ccccc1; CS(=O)(=O)COC(=O)C([NH-])c1ccccc1; 371.2
aminomethyl: CS(=O)(=O)COC(=O)C(N)CN; CS(=O)(=O)COC(=O)C([NH-])CN; 372.3
vinyl: C=CC(N)C(=O)OCS(C)(=O)=O; C=CC([NH-])C(=O)OCS(C)(=O)=O; 376.9